## Computed geometry (isolated molecules, Å, at the energy minimum)

### O=Cc1cccc(C(=O)NCC(=O)O)c1, C10H9NO4

Rotational constants (GHz): 0.990, 0.309, 0.239

24
O=Cc1cccc(C(=O)NCC(=O)O)c1
C 3.2225 -0.2600 -2.1370
C -1.1343 -0.5929 0.2964
H 0.9922 -0.3532 -1.1669
O 2.4267 -0.8666 -2.8052
O -2.6631 -2.8273 -0.6366
H -4.2079 -0.0830 1.6404
C -3.1818 -1.9901 0.0652
H -4.2450 -2.0724 0.3523
H -0.6370 -1.3295 -0.3207
C -2.5049 1.2026 1.9333
H 3.1154 1.4806 -0.9182
H 3.5867 0.0310 -0.0636
C -3.1642 0.0931 1.4129
H -0.6232 2.2504 2.0411
O 4.5089 -0.1001 -2.4746
C 2.9105 0.4122 -0.8300
N 1.5362 0.1633 -0.4967
O 1.6084 1.5720 1.2556
C -2.4795 -0.8042 0.6000
C -1.1652 1.4069 1.6389
H 4.6354 -0.5519 -3.3185
H -3.0320 1.9007 2.5671
C -0.4755 0.5149 0.8119
C 0.9708 0.8034 0.5529

### Cc1ccc(CN)[nH]1, C6H10N2

Rotational constants (GHz): 4.332, 1.401, 1.104

18
Cc1ccc(CN)[nH]1
H 1.1811 -2.5953 0.7230
H -0.1543 2.8143 0.9968
H 0.3198 -0.6373 -1.3279
H -0.8731 -2.0601 1.8986
H 0.1028 1.9801 -2.6224
H 1.7469 1.7463 -2.0289
C -0.7353 -1.8917 0.8269
H -1.6745 -2.1567 0.3362
H 0.0690 -3.6941 0.2725
C 0.7496 2.0904 -1.7513
C -0.1693 1.7890 0.6682
C -0.4328 -0.4489 0.6155
H 0.8157 3.1495 -1.5150
N 0.0421 -0.0105 -0.5939
C 0.2182 1.3495 -0.5744
C -0.5773 0.6508 1.4237
N 0.3135 -2.7150 0.2156
H -0.9419 0.6397 2.4369